## Bond dissociation enthalpy by substituent, calculated (isolated molecules, 298.15 K, ±0.5 kcal/mol)

{"substituent": "phenyl", "molecule": "CCc1ccc(-c2ccccc2)nc1", "product": "CCc1c[c]c(-c2ccccc2)nc1 + [H]", "bond_dissociation_enthalpy_kcal_per_mol": 111.4}
{"substituent": "tert-butyl", "molecule": "CCc1ccc(C(C)(C)C)nc1", "product": "CCc1c[c]c(C(C)(C)C)nc1 + [H]", "bond_dissociation_enthalpy_kcal_per_mol": 111.5}
{"substituent": "benzyl", "molecule": "CCc1ccc(Cc2ccccc2)nc1", "product": "CCc1c[c]c(Cc2ccccc2)nc1 + [H]", "bond_dissociation_enthalpy_kcal_per_mol": 112.6}
{"substituent": "trifluoromethyl", "molecule": "CCc1ccc(C(F)(F)F)nc1", "product": "CCc1c[c]c(C(F)(F)F)nc1 + [H]", "bond_dissociation_enthalpy_kcal_per_mol": 114.1}
{"substituent": "chloro", "molecule": "CCc1ccc(Cl)nc1", "product": "CCc1c[c]c(Cl)nc1 + [H]", "bond_dissociation_enthalpy_kcal_per_mol": 114.2}
{"substituent": "cyano", "molecule": "CCc1ccc(C#N)nc1", "product": "CCc1c[c]c(C#N)nc1 + [H]", "bond_dissociation_enthalpy_kcal_per_mol": 114.3}
{"substituent": "methoxycarbonyl", "molecule": "CCc1ccc(C(=O)OC)nc1", "product": "CCc1c[c]c(C(=O)OC)nc1 + [H]", "bond_dissociation_enthalpy_kcal_per_mol": 114.6}
{"substituent": "acetyl", "molecule": "CCc1ccc(C(C)=O)nc1", "product": "CCc1c[c]c(C(C)=O)nc1 + [H]", "bond_dissociation_enthalpy_kcal_per_mol": 114.7}